# Calculated vibrations (isolated molecules, harmonic)

## C1CS[C@@H]2CC[C@H]3OCC[C@]32C1, C10H16OS

Frequencies (harmonic, cm-1): 50, 127, 152, 199, 206, 247, 292, 334, 394, 405, 424, 487, 511, 622, 642, 677, 694, 734, 818, 840, 855, 882, 897, 908, 942, 964, 969, 1010, 1017, 1035, 1046, 1067, 1088, 1103, 1111, 1122, 1171, 1191, 1201, 1223, 1245, 1260, 1267, 1280, 1294, 1307, 1319, 1327, 1338, 1349, 1354, 1372, 1382, 1393, 1396, 1474, 1482, 1486, 1493, 1505, 1513, 1526, 2986, 3002, 3012, 3029, 3040, 3049, 3057, 3059, 3062, 3071, 3079, 3102, 3106, 3110, 3123, 3125
Zero-point energy: 155.9 kcal/mol
Entropy at 298.15 K (vibrations below 60 cm^-1 counted as 60): 415.7 J/(mol K)
Rotational constants (GHz): 1.365, 0.722, 0.643

## C1CS[C@@H]2CCC[C@@H]2C1, C8H14S

Frequencies (harmonic, cm-1): 79, 142, 160, 271, 282, 337, 354, 428, 565, 592, 640, 701, 735, 791, 833, 845, 878, 907, 921, 928, 971, 1022, 1028, 1053, 1063, 1097, 1120, 1154, 1193, 1197, 1226, 1242, 1267, 1282, 1300, 1305, 1320, 1334, 1340, 1367, 1380, 1382, 1405, 1470, 1484, 1490, 1494, 1498, 1517, 2997, 3019, 3032, 3034, 3043, 3059, 3061, 3065, 3073, 3084, 3093, 3104, 3106, 3123
Zero-point energy: 130.5 kcal/mol
Entropy at 298.15 K (vibrations below 60 cm^-1 counted as 60): 374.8 J/(mol K)
Rotational constants (GHz): 2.143, 1.371, 1.023

## C1CS[C@@H]2CCC[C@H]2C1, C8H14S

Frequencies (harmonic, cm-1): 66, 140, 162, 292, 301, 321, 350, 409, 470, 539, 615, 689, 762, 787, 842, 882, 884, 912, 918, 960, 972, 1025, 1035, 1053, 1090, 1107, 1133, 1146, 1174, 1214, 1222, 1262, 1270, 1277, 1295, 1318, 1323, 1328, 1341, 1348, 1374, 1382, 1408, 1470, 1484, 1492, 1496, 1501, 1520, 2996, 3005, 3015, 3030, 3034, 3040, 3051, 3067, 3068, 3079, 3092, 3106, 3106, 3121
Zero-point energy: 130.3 kcal/mol
Entropy at 298.15 K (vibrations below 60 cm^-1 counted as 60): 378.1 J/(mol K)
Rotational constants (GHz): 2.300, 1.223, 0.852

## C1CS[C@H]2CCCC[C@H]2SC1, C9H16S2

Frequencies (harmonic, cm-1): 111, 118, 155, 207, 234, 248, 275, 286, 313, 351, 378, 473, 482, 524, 558, 673, 704, 706, 748, 760, 830, 854, 877, 901, 923, 931, 959, 1003, 1024, 1052, 1073, 1096, 1099, 1106, 1151, 1172, 1188, 1215, 1233, 1255, 1284, 1294, 1303, 1311, 1322, 1328, 1348, 1368, 1380, 1386, 1387, 1392, 1460, 1460, 1485, 1487, 1488, 1495, 1506, 3006, 3018, 3020, 3026, 3034, 3044, 3058, 3061, 3070, 3074, 3078, 3084, 3089, 3098, 3115, 3132
Zero-point energy: 149.7 kcal/mol
Entropy at 298.15 K (vibrations below 60 cm^-1 counted as 60): 417.5 J/(mol K)
Rotational constants (GHz): 1.306, 0.741, 0.567